# Computed electron affinities of radicals (isolated molecules, 298.15 K, ±0.5 kcal/mol)

radical: anion, electron affinity (kcal/mol)
- O=C1CC[C]1c1ccco1: O=C1CC[C-]1c1ccco1, 42.8
- O=C1CC[C]1c1cccs1: O=C1CC[C-]1c1cccs1, 45.2
- O=C1[CH]CC1c1ccco1: O=C1[CH-]CC1c1ccco1, 48.3
- O=C1CC[C]1c1ccc(F)cc1: O=C1CC[C-]1c1ccc(F)cc1, 48.8
- O=C1[CH]CC1c1cccs1: O=C1[CH-]CC1c1cccs1, 49.2
- O=C1[CH]CC1c1ccc(F)cc1: O=C1[CH-]CC1c1ccc(F)cc1, 49.9
- O=C1[CH]CC1c1ccc(Cl)cc1: O=C1[CH-]CC1c1ccc(Cl)cc1, 51.1
- O=C1CC[C]1c1ccc(Cl)cc1: O=C1CC[C-]1c1ccc(Cl)cc1, 51.6